# Reaction enthalpies from bond strengths (computed, isolated molecules, 298.15 K, bond dissociation enthalpies in kJ/mol, from a machine-learned potential, ±3 kJ/mol)

CC(C[N+](=O)[O-])c1ccccc1 + S (hydrogen sulfide) -> Sc1ccccc1 (thiophenol) + CCC[N+](=O)[O-]
Broken: C-C in CC(C[N+](=O)[O-])c1ccccc1 422.8, S-H in S (hydrogen sulfide) 380.5
Formed: C-S in Sc1ccccc1 (thiophenol) 366.4, C-H in CCC[N+](=O)[O-] 415.1
ΔH = 803.3 - 781.5 = 21.8 kJ/mol

CC(Cc1ccccc1)C(=O)N=[N+]=[N-] + F (hydrogen fluoride) -> CC(F)Cc1ccccc1 + [N-]=[N+]=NC=O
Broken: C-C in CC(Cc1ccccc1)C(=O)N=[N+]=[N-] 374.9, F-H in F (hydrogen fluoride) 570.3
Formed: C-F in CC(F)Cc1ccccc1 483.6, C-H in [N-]=[N+]=NC=O 397.3
ΔH = 945.2 - 880.9 = 64.3 kJ/mol

CC(Cc1ccccc1)CC(F)(F)F + CCl (chloromethane) -> CC (ethane) + FC(F)(F)CC(Cl)Cc1ccccc1
Broken: C-C in CC(Cc1ccccc1)CC(F)(F)F 369.6, C-Cl in CCl (chloromethane) 349.7
Formed: C-C in CC (ethane) 376.5, C-Cl in FC(F)(F)CC(Cl)Cc1ccccc1 345.5
ΔH = 719.3 - 722.0 = -2.7 kJ/mol

CC(Cc1ccccc1)CS(C)(=O)=O + ClCl (chlorine) -> Cl (hydrogen chloride) + CC(Cc1ccccc1Cl)CS(C)(=O)=O
Broken: H-C in CC(Cc1ccccc1)CS(C)(=O)=O 468.9, Cl-Cl in ClCl (chlorine) 242.0
Formed: H-Cl in Cl (hydrogen chloride) 431.1, C-Cl in CC(Cc1ccccc1Cl)CS(C)(=O)=O 406.4
ΔH = 710.9 - 837.5 = -126.6 kJ/mol

CC(Cl)CN(C)C + Cl (hydrogen chloride) -> CN(C)CCl + CCCl (chloroethane)
Broken: C-C in CC(Cl)CN(C)C 332.0, Cl-H in Cl (hydrogen chloride) 431.1
Formed: C-Cl in CN(C)CCl 342.6, C-H in CCCl (chloroethane) 407.4
ΔH = 763.1 - 750.0 = 13.1 kJ/mol